## Conformers (calculated, isolated molecules, atoms numbered as in the SMILES, hydrogens last, from a machine-learned potential, ±0.004 eV)

### C=C/C=C(\C(N)=O)C(=O)C(=C)C

conformer,shape,relative energy (eV)
1,C1-C2-C3-C4 -178°; C3-C4-C5-N6 145°; C4-C5-N6-H17 176°; C3-C4-C8-O9 -138°; C4-C8-C10-C11 28°; hydrogen bond N6-H···O9 1.95 Å,0.000
2,C1-C2-C3-C4 177°; C3-C4-C5-N6 -149°; C4-C5-N6-H17 -176°; C3-C4-C8-O9 143°; C4-C8-C10-C11 135°; hydrogen bond N6-H···O9 1.94 Å,0.101
3,C1-C2-C3-C4 178°; C3-C4-C5-N6 -129°; C4-C5-N6-H17 13°; C3-C4-C8-O9 45°; C4-C8-C10-C11 16°,0.169
4,C1-C2-C3-C4 177°; C3-C4-C5-N6 -51°; C4-C5-N6-H17 -12°; C3-C4-C8-O9 -27°; C4-C8-C10-C11 -32°,0.224

### C=C/C=C(\C(N)=O)C(=O)C(C)C

conformer,shape,relative energy (eV)
1,C1-C2-C3-C4 -177°; C3-C4-C5-N6 145°; C4-C5-N6-H17 174°; C3-C4-C8-O9 -146°; C4-C8-C10-C11 73°; hydrogen bond N6-H···O9 1.93 Å,0.000
2,C1-C2-C3-C4 -178°; C3-C4-C5-N6 60°; C4-C5-N6-H17 177°; C3-C4-C8-O9 -2°; C4-C8-C10-C11 71°,0.112
3,C1-C2-C3-C4 179°; C3-C4-C5-N6 -74°; C4-C5-N6-H17 1°; C3-C4-C8-O9 9°; C4-C8-C10-C11 -153°,0.115
4,C1-C2-C3-C4 -177°; C3-C4-C5-N6 145°; C4-C5-N6-H17 174°; C3-C4-C8-O9 -143°; C4-C8-C10-C11 -94°; hydrogen bond N6-H···O9 1.93 Å,0.121

### C=C/C=C(/C(N)=O)C(=O)OC(F)(F)F

conformer,shape,relative energy (eV)
1,C1-C2-C3-C4 179°; C3-C4-C5-N6 173°; C4-C5-N6-H19 -7°; C3-C4-C8-O9 -160°; C4-C8-O10-C11 -178°; hydrogen bond N6-H···O9 1.95 Å,0.000
2,C1-C2-C3-C4 179°; C3-C4-C5-N6 180°; C4-C5-N6-H19 -19°; C3-C4-C8-O9 33°; C4-C8-O10-C11 179°,0.091
3,C1-C2-C3-C4 -180°; C3-C4-C5-N6 40°; C4-C5-N6-H19 175°; C3-C4-C8-O9 32°; C4-C8-O10-C11 -178°,0.173

### C=C/C=C(\C(N)=O)C(=O)OC(F)(F)F

conformer,shape,relative energy (eV)
1,C1-C2-C3-C4 -180°; C3-C4-C5-N6 159°; C4-C5-N6-H19 11°; C3-C4-C8-O9 -168°; C4-C8-O10-C11 -177°; hydrogen bond N6-H···O9 1.94 Å,0.000
2,C1-C2-C3-C4 180°; C3-C4-C5-N6 -77°; C4-C5-N6-H19 -173°; C3-C4-C8-O9 -4°; C4-C8-O10-C11 -180°,0.170

### C=C/C=C(/C(N)=O)C(=O)c1ccc(C#N)cc1

conformer,shape,relative energy (eV)
1,C1-C2-C3-C4 179°; C3-C4-C5-N6 -162°; C4-C5-N6-H22 174°; C3-C4-C8-O9 130°; C4-C8-C10-C11 161°; hydrogen bond N6-H···O9 2.03 Å,0.000
2,C1-C2-C3-C4 39°; C3-C4-C5-N6 161°; C4-C5-N6-H22 -14°; C3-C4-C8-O9 -126°; C4-C8-C10-C11 -162°; hydrogen bond N6-H···O9 2.06 Å,0.117

### C=C/C=C(\C(N)=O)C(=O)c1ccc(C#N)cc1

conformer,shape,relative energy (eV)
1,C1-C2-C3-C4 179°; C3-C4-C5-N6 -148°; C4-C5-N6-H22 -6°; C3-C4-C8-O9 143°; C4-C8-C10-C11 -33°; hydrogen bond N6-H···O9 1.94 Å,0.000
2,C1-C2-C3-C4 -178°; C3-C4-C5-N6 130°; C4-C5-N6-H22 -177°; C3-C4-C8-O9 -35°; C4-C8-C10-C11 160°,0.150
3,C1-C2-C3-C4 -177°; C3-C4-C5-N6 53°; C4-C5-N6-H22 6°; C3-C4-C8-O9 21°; C4-C8-C10-C11 30°,0.203